## Computed reaction enthalpies from bond strengths (gas phase, 298.15 K, bond dissociation enthalpies in kJ/mol, ±2 kJ/mol)

CC(C)CC(=O)OCc1ccccc1 + CCl (chloromethane) → CC(=O)OCc1ccccc1 + CC(C)CCl
Broken: C-C in CC(C)CC(=O)OCc1ccccc1 394.3, C-Cl in CCl (chloromethane) 349.7
Formed: C-C in CC(=O)OCc1ccccc1 393.5, C-Cl in CC(C)CCl 357.7
ΔH = 744.0 - 751.2 = -7.2 kJ/mol

CC(C)COC(=O)CC(N)=O + O (water) → CC(C)COC(=O)CO + NC=O (formamide)
Broken: C-C in CC(C)COC(=O)CC(N)=O 353.4, O-H in O (water) 496.4
Formed: C-O in CC(C)COC(=O)CO 381.2, C-H in NC=O (formamide) 392.6
ΔH = 849.8 - 773.8 = 76.0 kJ/mol